# Electron affinities of radicals, calculated (isolated molecules, 298.15 K, machine-learned potential, ±0.4 kcal/mol)

| radical | anion | electron affinity (kcal/mol) |
| --- | --- | --- |
| C=C(C)CN=CB([O])O | C=C(C)CN=CB([O-])O | 74.8 |
| C[CH]C(=O)N(C)COC | C[CH-]C(=O)N(C)COC | 36.7 |
| C[C](C#N)CC#N | C[C-](C#N)CC#N | 43.1 |
| CC(C#N)[CH]C#N | CC(C#N)[CH-]C#N | 48.3 |
| C1C[N]C2CCC2C1 | C1C[N-]C2CCC2C1 | 19.1 |
| [C]#CCC(=O)Br | [C-]#CCC(=O)Br | 81.0 |
| C#C[CH]C(=O)Br | C#C[CH-]C(=O)Br | 68.0 |
| C[CH]C(=O)S | C[CH-]C(=O)S | 45.5 |
| CCC(=O)[S] | CCC(=O)[S-] | 65.5 |